Heats of reaction (calculated, isolated molecules, 298.15 K, from a machine-learned potential, ±3 kJ/mol)

{"reaction": "CNc1cnoc1 + O[N+](=O)[O-] = CNc1conc1[N+](=O)[O-] + O", "type": "nitration of the aromatic ring with nitric acid", "delta_h_kj_per_mol": -103, "gibbs_energy_of_reaction_kj_per_mol": -97}
{"reaction": "CNc1cnoc1 + ClCl = CNc1cnoc1Cl + Cl", "type": "chlorination of the aromatic ring", "delta_h_kj_per_mol": -108, "gibbs_energy_of_reaction_kj_per_mol": -108}
{"reaction": "CNc1cnon1 + ClCl = ClCNc1cnon1 + Cl", "type": "chlorination of a saturated carbon", "delta_h_kj_per_mol": -125, "gibbs_energy_of_reaction_kj_per_mol": -123}
{"reaction": "CNc1cnon1 + O[N+](=O)[O-] = CNc1nonc1[N+](=O)[O-] + O", "type": "nitration of the aromatic ring with nitric acid", "delta_h_kj_per_mol": -94, "gibbs_energy_of_reaction_kj_per_mol": -89}
{"reaction": "CNc1cnsc1C + O[N+](=O)[O-] = CNc1c([N+](=O)[O-])nsc1C + O", "type": "nitration of the aromatic ring with nitric acid", "delta_h_kj_per_mol": -115, "gibbs_energy_of_reaction_kj_per_mol": -107}
{"reaction": "CNc1cnsc1C + ClCl = CNc1cnsc1CCl + Cl", "type": "chlorination of a saturated carbon", "delta_h_kj_per_mol": -116, "gibbs_energy_of_reaction_kj_per_mol": -112}